# Computed reaction enthalpies from bond strengths (isolated molecules, 298.15 K, bond dissociation enthalpies in kJ/mol, from a machine-learned potential, ±2 kJ/mol)

COc1cc(CN)on1 + S (hydrogen sulfide) -> NCc1cc(S)no1 + CO (methanol); broken C-O in COc1cc(CN)on1 451.6, S-H in S (hydrogen sulfide) 380.5; formed C-S in NCc1cc(S)no1 383.9, O-H in CO (methanol) 438.1; ΔH 832.1 - 822.0 = 10.1 kJ/mol

NC1(NO)CC1(C(=O)c1nc(CCO)n[nH]1)S(N)(=O)=O + ClCl (chlorine) -> NC1(NO)C(Cl)C1(C(=O)c1nc(CCO)n[nH]1)S(N)(=O)=O + Cl (hydrogen chloride); broken C-H in NC1(NO)CC1(C(=O)c1nc(CCO)n[nH]1)S(N)(=O)=O 466.7, Cl-Cl in ClCl (chlorine) 242.0; formed C-Cl in NC1(NO)C(Cl)C1(C(=O)c1nc(CCO)n[nH]1)S(N)(=O)=O 354.2, H-Cl in Cl (hydrogen chloride) 431.1; ΔH 708.7 - 785.3 = -76.6 kJ/mol

OC=CC1CCC1 + BrBr (bromine) -> Br (hydrogen bromide) + OC(Br)=CC1CCC1; broken H-C in OC=CC1CCC1 457.5, Br-Br in BrBr (bromine) 192.5; formed H-Br in Br (hydrogen bromide) 364.7, C-Br in OC(Br)=CC1CCC1 331.0; ΔH 650.0 - 695.7 = -45.7 kJ/mol

CC1CCN(C=O)C(=O)C1 + N (ammonia) -> NC1CCN(C=O)C(=O)C1 + C (methane); broken C-C in CC1CCN(C=O)C(=O)C1 370.2, N-H in N (ammonia) 448.6; formed C-N in NC1CCN(C=O)C(=O)C1 358.3, C-H in C (methane) 438.0; ΔH 818.8 - 796.3 = 22.5 kJ/mol